A distorted molecule: calculated positions (Å) and forces (kJ/mol/Å, ±0.9); atoms in the order of the SMILES, hydrogens last

**c1csc(-c2ccncn2)c1**

Energy above the relaxed shape: 394.0 kJ/mol

atom x y z Fx Fy Fz
C1 2.268 -1.348 -1.144 848.5 -335.0 -446.6
C2 1.564 -1.824 -2.224 -178.3 16.9 -59.3
S3 -0.062 -1.272 -2.018 -20.0 -117.4 -188.7
C4 0.331 -0.492 -0.661 374.1 92.1 369.7
C5 -0.516 0.154 0.216 -644.6 181.2 -19.5
C6 -0.333 0.874 1.347 403.0 416.5 548.8
C7 -1.286 1.643 2.086 -344.0 -693.7 -921.4
N8 -2.656 1.439 1.670 306.7 504.4 749.0
C9 -2.773 0.910 0.598 -279.4 -403.9 -800.8
N10 -1.851 0.262 -0.134 116.4 -114.2 -164.7
C11 1.729 -0.589 -0.233 -387.4 185.2 169.5
H12 3.517 -1.510 -1.308 -337.3 29.5 98.7
H13 1.773 -2.348 -3.178 35.6 39.8 114.0
H14 0.716 1.135 1.855 -171.1 -109.0 -144.8
H15 -1.229 2.032 2.935 129.1 337.8 658.0
H16 -3.834 0.876 0.032 216.4 6.7 152.3
H17 2.191 -0.172 0.693 -67.7 -36.9 -114.1